**Computed tautomeric equilibria (isolated molecules, 298.15 K, machine-learned potential, ±0.6 kcal/mol)**

tautomer A: tautomer B; ΔH (A to B) (kcal/mol); ΔG (A to B) (kcal/mol)
CC(=O)c1cc2ccc(C=O)cc2o1: C=C(O)c1cc2ccc(C=O)cc2o1; 10.3; 10.9
CC(=O)c1cc2ccc(Cl)cc2o1: C=C(O)c1cc2ccc(Cl)cc2o1; 10.8; 11.3
CC(=O)c1cc2ccc(S(C)(=O)=O)cc2o1: C=C(O)c1cc2ccc(S(C)(=O)=O)cc2o1; 10.2; 10.8
CC(=O)c1cc2ccccc2o1: C=C(O)c1cc2ccccc2o1; 11.0; 11.6
CC(=O)c1ccc2cc(Br)oc2c1: C=C(O)c1ccc2cc(Br)oc2c1; 12.4; 12.8
CC(=O)c1ccc2cc(C#N)oc2c1: C=C(O)c1ccc2cc(C#N)oc2c1; 11.8; 12.2
CC(=O)c1ccc2cc(C(C)=O)oc2c1: C=C(O)c1cc2ccc(C(C)=O)cc2o1; 10.5; 11.1
CC(=O)c1ccc2cc(C(C)=O)oc2c1: C=C(O)c1ccc2cc(C(=C)O)oc2c1; 23.1; 24.0
CC(=O)c1ccc2cc(C(C)=O)oc2c1: C=C(O)c1ccc2cc(C(C)=O)oc2c1; 12.1; 12.4
CC(=O)c1ccc2cc(C(N)=O)oc2c1: C=C(O)c1ccc2cc(C(=N)O)oc2c1; 24.4; 25.2
CC(=O)c1ccc2cc(C(N)=O)oc2c1: CC(=O)c1ccc2cc(C(=N)O)oc2c1; 11.9; 12.4
CC(=O)c1ccc2cc(C(N)=O)oc2c1: C=C(O)c1ccc2cc(C(N)=O)oc2c1; 12.2; 12.5
CC(=O)c1ccc2cc(C3CC3)oc2c1: C=C(O)c1ccc2cc(C3CC3)oc2c1; 13.1; 13.4
CC(=O)c1ccc2cc(CN)oc2c1: C=C(O)c1ccc2cc(CN)oc2c1; 12.7; 13.0
CC(=O)c1ccc2cc(F)oc2c1: C=C(O)c1ccc2cc(F)oc2c1; 12.6; 12.9
CC(=O)c1ccc2cc(N)oc2c1: C=C(O)C1C=CC2=CC(=N)OC2=C1; 37.0; 37.3
CC(=O)c1ccc2cc(N)oc2c1: CC(=O)c1ccc2c(c1)OC(=N)C2; 2.1; 2.1
CC(=O)c1ccc2cc(N)oc2c1: C=C(O)c1ccc2cc(N)oc2c1; 13.4; 13.7
CC(=O)c1ccc2cc(N)oc2c1: CC(=O)C1C=CC2=CC(=N)OC2=C1; 25.6; 25.4